Computed positions (Å) and forces (eV/Å, ±0.009), a distorted molecule. Atoms in the order of the SMILES, hydrogens last

CC(C)CC(O)(O)C(F)(F)F:

Energy above the relaxed shape: 3.62 eV

22
positions, forces
C -0.49 -1.47 -1.96 -6.24 -0.30 -2.82
C -0.84 -0.63 -0.75 3.41 -0.04 0.07
C -1.45 -1.35 0.39 -2.55 -0.66 -0.68
C 0.51 0.04 -0.44 0.04 -1.06 3.96
C 0.56 0.97 0.83 -3.20 -3.04 1.25
O -0.56 1.73 0.91 -2.08 -7.80 -9.16
O 0.53 0.25 2.07 8.12 6.31 -0.22
C 1.76 1.78 0.88 1.88 4.79 -0.58
F 1.86 2.58 -0.28 -0.58 -0.97 2.07
F 2.83 1.08 0.88 1.28 -0.68 0.73
F 1.76 2.70 1.99 0.02 -2.11 -2.37
H 0.05 -2.32 -1.84 1.98 -2.30 0.94
H -0.18 -0.99 -2.88 0.34 0.59 0.44
H -1.62 -2.00 -2.43 2.90 1.44 1.47
H -1.44 0.14 -1.01 -2.29 2.32 -1.18
H -1.95 -0.66 1.18 1.40 -1.39 -0.93
H -2.29 -1.91 -0.09 0.08 0.64 0.54
H -0.85 -2.21 0.62 0.61 0.09 1.36
H 0.98 0.52 -1.21 0.52 1.74 -2.56
H 1.22 -0.76 -0.25 0.16 -0.25 0.49
H -0.54 2.37 1.42 0.77 9.08 7.66
H -0.07 -0.35 2.07 -6.57 -6.41 -0.46